# Reaction thermochemistry (computed, isolated molecules, 298.15 K, ±0.6 kcal/mol)

{"reaction": "CCC(C)C1CC1 + hydrogen, [H][H] -> CCC(C)C(C)C", "heat_of_reaction_kcal_per_mol": -35.5}
{"reaction": "CCC(C)C1CC1 + hydrogen, [H][H] -> CCCC(C)CC", "heat_of_reaction_kcal_per_mol": -35.1}
{"reaction": "CCC(C)C1CC1 + chlorine, ClCl -> CCC(C)C1(Cl)CC1 + hydrogen chloride, Cl", "heat_of_reaction_kcal_per_mol": -31.0}
{"reaction": "CCC(C)C1CC1 + chlorine, ClCl -> CCC(C)(Cl)C1CC1 + hydrogen chloride, Cl", "heat_of_reaction_kcal_per_mol": -33.3}
{"reaction": "CCC(C)C1CC1 + methane, C -> methylcyclopropane, CC1CC1 + butane, CCCC", "heat_of_reaction_kcal_per_mol": 4.4}
{"reaction": "CCC(C)C1CC1 + methane, C -> propane, CCC + ethylcyclopropane, CCC1CC1", "heat_of_reaction_kcal_per_mol": 4.2}
{"reaction": "O=CC(=O)C(=O)O + water, O -> O=CC(O)(O)C(=O)O", "heat_of_reaction_kcal_per_mol": -15.6}
{"reaction": "O=CC(=O)C(=O)O + methane, C -> acetaldehyde, CC=O + O=CC(=O)O", "heat_of_reaction_kcal_per_mol": -2.1}
{"reaction": "O=CC(=O)C(=O)O + methylamine, CN -> CN=CC(=O)C(=O)O + water, O", "heat_of_reaction_kcal_per_mol": -12.4}
{"reaction": "O=CC(=O)C(=O)O + hydrogen, [H][H] -> O=C(O)C(=O)CO", "heat_of_reaction_kcal_per_mol": -29.1}
{"reaction": "O=CC(=O)C(=O)O + methane, C -> CC(=O)C=O + formic acid, O=CO", "heat_of_reaction_kcal_per_mol": -5.2}
{"reaction": "O=CC(=O)C(=O)O + hydroxylamine, NO -> O=C(O)C(=O)C=NO + water, O", "heat_of_reaction_kcal_per_mol": -19.9}
{"reaction": "O=CC(=O)C(=O)O + methanol, CO -> COC(O)C(=O)C(=O)O", "heat_of_reaction_kcal_per_mol": -19.7}
{"reaction": "O=CC(=O)C(=O)O + hydrogen cyanide, C#N -> N#CC(O)C(=O)C(=O)O", "heat_of_reaction_kcal_per_mol": -18.3}
{"reaction": "NC1C=C(B(O)O)C1 + chlorine, ClCl -> NC1C=C(B(O)O)C1Cl + hydrogen chloride, Cl", "heat_of_reaction_kcal_per_mol": -33.9}
{"reaction": "NC1C=C(B(O)O)C1 + hydrogen bromide, Br -> NC1CC(Br)(B(O)O)C1", "heat_of_reaction_kcal_per_mol": -23.3}
{"reaction": "NC1C=C(B(O)O)C1 + water, O -> NC1CC(B(O)O)C1O", "heat_of_reaction_kcal_per_mol": -15.2}
{"reaction": "NC1C=C(B(O)O)C1 + bromine, BrBr -> NC1CC(Br)(B(O)O)C1Br", "heat_of_reaction_kcal_per_mol": -35.4}
{"reaction": "NC1C=C(B(O)O)C1 + hydrogen chloride, Cl -> NC1CC(Cl)(B(O)O)C1", "heat_of_reaction_kcal_per_mol": -21.7}
{"reaction": "NC1C=C(B(O)O)C1 + chlorine, ClCl -> NC1(Cl)C=C(B(O)O)C1 + hydrogen chloride, Cl", "heat_of_reaction_kcal_per_mol": -35.0}
{"reaction": "NC1C=C(B(O)O)C1 + hydrogen bromide, Br -> NC1CC(B(O)O)C1Br", "heat_of_reaction_kcal_per_mol": -21.5}
{"reaction": "NC1C=C(B(O)O)C1 + water, O -> NC1CC(O)(B(O)O)C1", "heat_of_reaction_kcal_per_mol": -18.5}
{"reaction": "CC(C)(C)CC(N)O + methane, C -> neopentane, CC(C)(C)C + CC(N)O", "heat_of_reaction_kcal_per_mol": -0.1}
{"reaction": "CC(C)(C)CC(N)O + chlorine, ClCl -> CC(C)(C)C(Cl)C(N)O + hydrogen chloride, Cl", "heat_of_reaction_kcal_per_mol": -32.3}
{"reaction": "CC(C)(C)CC(N)O + methane, C -> isobutane, CC(C)C + CCC(N)O", "heat_of_reaction_kcal_per_mol": 2.9}
{"reaction": "CC(C)(C)CC(N)O -> CC(C)(C)C=CN + water, O", "heat_of_reaction_kcal_per_mol": 10.4}
{"reaction": "CC(C)(C)CC(N)O + chlorine, ClCl -> CC(C)(CCl)CC(N)O + hydrogen chloride, Cl", "heat_of_reaction_kcal_per_mol": -29.9}
{"reaction": "CC(C)(C)CC(N)O -> CC(C)(C)CC(N)=O + hydrogen, [H][H]", "heat_of_reaction_kcal_per_mol": -0.6}
{"reaction": "CC(C)c1cscn1 + nitric acid, O[N+](=O)[O-] -> CC(C)c1ncsc1[N+](=O)[O-] + water, O", "heat_of_reaction_kcal_per_mol": -23.6}
{"reaction": "CC(C)c1cscn1 + chlorine, ClCl -> CC(C)c1ncsc1Cl + hydrogen chloride, Cl", "heat_of_reaction_kcal_per_mol": -24.8}
{"reaction": "CC(C)c1cscn1 + methane, C -> propane, CCC + Cc1cscn1", "heat_of_reaction_kcal_per_mol": 4.2}
{"reaction": "CC(C)c1cscn1 + nitric acid, O[N+](=O)[O-] -> CC(C)c1csc([N+](=O)[O-])n1 + water, O", "heat_of_reaction_kcal_per_mol": -24.2}
{"reaction": "CC(C)c1cscn1 + methane, C -> ethane, CC + CCc1cscn1", "heat_of_reaction_kcal_per_mol": 4.3}
{"reaction": "CC(C)c1cscn1 + chlorine, ClCl -> CC(C)c1csc(Cl)n1 + hydrogen chloride, Cl", "heat_of_reaction_kcal_per_mol": -27.1}
{"reaction": "CC(C)c1cscn1 + chlorine, ClCl -> CC(C)(Cl)c1cscn1 + hydrogen chloride, Cl", "heat_of_reaction_kcal_per_mol": -32.0}
{"reaction": "CC(C)c1cscn1 + chlorine, ClCl -> CC(CCl)c1cscn1 + hydrogen chloride, Cl", "heat_of_reaction_kcal_per_mol": -29.0}
{"reaction": "CSCOCOC(C)=O + methane, C -> ethane, CC + CSCOCOC=O", "heat_of_reaction_kcal_per_mol": 10.2}
{"reaction": "CSCOCOC(C)=O + hydrogen peroxide, OO -> CC(=O)OCOCS(C)=O + water, O", "heat_of_reaction_kcal_per_mol": -51.4}
{"reaction": "CSCOCOC(C)=O + chlorine, ClCl -> CC(=O)OCOCSCCl + hydrogen chloride, Cl", "heat_of_reaction_kcal_per_mol": -25.7}
{"reaction": "CSCOCOC(C)=O + water, O -> acetic acid, CC(=O)O + CSCOCO", "heat_of_reaction_kcal_per_mol": 0.3}
{"reaction": "CSCOCOC(C)=O + chlorine, ClCl -> CSCOC(Cl)OC(C)=O + hydrogen chloride, Cl", "heat_of_reaction_kcal_per_mol": -31.3}